# Calculated geometry and vibrations of CC(C)(C)COC(=O)/C=C\C1CC1, C11H18O2 (isolated molecules, Å, at the energy minimum)

Vibrational wavenumbers, cm⁻¹: 20, 45, 64, 73, 76, 146, 166, 218, 243, 256, 260, 268, 272, 309, 336, 360, 410, 424, 458, 499, 586, 722, 744, 771, 790, 833, 840, 878, 911, 939, 940, 956, 958, 962, 965, 977, 1009, 1042, 1051, 1070, 1078, 1084, 1151, 1161, 1209, 1216, 1232, 1242, 1261, 1289, 1311, 1325, 1347, 1399, 1403, 1405, 1434, 1475, 1476, 1486, 1493, 1495, 1502, 1512, 1513, 1518, 1529, 1691, 1767, 3026, 3028, 3032, 3045, 3094, 3100, 3103, 3105, 3109, 3120, 3123, 3129, 3146, 3151, 3204, 3234, 3236, 3250
Zero-point energy: 712.3 kJ/mol
Entropy at 298.15 K (vibrations below 60 cm^-1 counted as 60): 506.4 J/(mol K)
Rotational constants (GHz): 2.526, 0.274, 0.268

31
CC(C)(C)COC(=O)/C=C\C1CC1
C 2.4699 -2.2853 -0.8829
C 2.1699 -1.0294 -1.6968
C 2.2945 -1.3387 -3.1867
C 3.1434 0.0843 -1.3199
C 0.7398 -0.5766 -1.4519
O 0.5839 -0.2715 -0.0584
C -0.6310 0.1951 0.2910
O -1.5299 0.3449 -0.5034
C -0.6632 0.4769 1.7372
C -1.7191 0.9763 2.3972
C -3.0317 1.3440 1.8646
C -4.2291 1.1619 2.7735
C -3.7231 2.5368 2.4924
H 2.3806 -2.0890 0.1844
H 1.7793 -3.0896 -1.1414
H 3.4839 -2.6324 -1.0843
H 1.6070 -2.1317 -3.4842
H 2.0798 -0.4563 -3.7911
H 3.3079 -1.6672 -3.4185
H 2.9457 0.9858 -1.9023
H 4.1692 -0.2278 -1.5179
H 3.0591 0.3350 -0.2637
H 0.0280 -1.3583 -1.7223
H 0.5024 0.3132 -2.0365
H 0.2487 0.2593 2.2733
H -1.5950 1.1377 3.4647
H -3.1853 1.1852 0.8111
H -5.1486 0.8474 2.3055
H -4.0478 0.7468 3.7537
H -4.2929 3.1710 1.8318
H -3.1963 3.0523 3.2816